Bond lengths and angles of CS[C@@]12CC[C@@H](Nc3cnccn3)C[C@H]1CCN2, calculated (gas phase, atoms numbered as in the SMILES, hydrogens last)

bond	length (Å)
C1-S2	1.800
S2-C3	1.867
C3-C4	1.520
C4-C5	1.530
C5-C6	1.535
C6-N7	1.454
N7-C8	1.369
C8:C9	1.415
C9:N10	1.316
N10:C11	1.346
C11:C12	1.379
C12:N13	1.341
C6-C14	1.529
C14-C15	1.515
C15-C16	1.527
C16-C17	1.547
C17-N18	1.479
C15-C3	1.528
N18-C3	1.442
N13:C8	1.330

angle	value (degrees)
C1-S2-C3	100.0
S2-C3-C4	110.9
S2-C3-C15	107.7
S2-C3-N18	112.6
C4-C3-C15	109.5
C4-C3-N18	115.2
C15-C3-N18	100.1
C3-C4-C5	110.4
C4-C5-C6	112.8
C5-C6-N7	111.7
C5-C6-C14	112.7
N7-C6-C14	109.3
C6-N7-C8	121.7
N7-C8-C9	120.1